Effects of one substituent (calculated, isolated molecules, 298.15 K, ±2 kJ/mol)

**Bond dissociation enthalpy**

substituent: molecule, product, bond dissociation enthalpy (kJ/mol)
nitro: CC(CC[N+](=O)[O-])OS(=O)(=O)O, [CH3] + O=[N+]([O-])CC[CH]OS(=O)(=O)O, 389
acetyl: CC(=O)CCC(C)OS(=O)(=O)O, CC(=O)CC[CH]OS(=O)(=O)O + [CH3], 381
methoxy: COCCC(C)OS(=O)(=O)O, COCC[CH]OS(=O)(=O)O + [CH3], 385
methylsulfonyl: CC(CCS(C)(=O)=O)OS(=O)(=O)O, [CH3] + CS(=O)(=O)CC[CH]OS(=O)(=O)O, 384
vinyl: C=CCCC(C)OS(=O)(=O)O, C=CCC[CH]OS(=O)(=O)O + [CH3], 387
hydroxy: CC(CCO)OS(=O)(=O)O, [CH3] + O=S(=O)(O)O[CH]CCO, 385
carboxy: CC(CCC(=O)O)OS(=O)(=O)O, [CH3] + O=C(O)CC[CH]OS(=O)(=O)O, 388
H: CCC(C)OS(=O)(=O)O, CC[CH]OS(=O)(=O)O + [CH3], 387

substituent: molecule, product, bond dissociation enthalpy (kJ/mol)
phenoxy: O=CCCCOc1ccccc1, [CH2]CC=O + [CH2]Oc1ccccc1, 371
amino: NCCCC=O, [CH2]N + [CH2]CC=O, 346
isopropyl: CC(C)CCCC=O, [CH2]C(C)C + [CH2]CC=O, 371
chloromethyl: O=CCCCCCl, [CH2]CC=O + [CH2]CCl, 374
cyanomethyl: N#CCCCCC=O, [CH2]CC#N + [CH2]CC=O, 381
allyl: C=CCCCCC=O, [CH2]CC=C + [CH2]CC=O, 373
silyl: O=CCCC[SiH3], [CH2]CC=O + [CH2][SiH3], 360
mercapto: O=CCCCS, [CH2]CC=O + [CH2]S, 350
carbamoyl: NC(=O)CCCC=O, [CH2]C(N)=O + [CH2]CC=O, 364
acetamido: CC(=O)NCCCC=O, [CH2]NC(C)=O + [CH2]CC=O, 355
methoxycarbonyl: COC(=O)CCCC=O, [CH2]C(=O)OC + [CH2]CC=O, 362
4-cyanophenyl: N#Cc1ccc(CCCC=O)cc1, [CH2]c1ccc(C#N)cc1 + [CH2]CC=O, 323
phenyl: O=CCCCc1ccccc1, [CH2]CC=O + [CH2]c1ccccc1, 325
methylsulfonyl: CS(=O)(=O)CCCC=O, [CH2]S(C)(=O)=O + [CH2]CC=O, 392
trifluoromethoxy: O=CCCCOC(F)(F)F, [CH2]CC=O + [CH2]OC(F)(F)F, 384
vinyl: C=CCCCC=O, [CH2]C=C + [CH2]CC=O, 313
bromo: O=CCCCBr, [CH2]CC=O + [CH2]Br, 378
carboxy: O=CCCCC(=O)O, [CH2]CC=O + [CH2]C(=O)O, 363
2-furyl: O=CCCCc1ccco1, [CH2]CC=O + [CH2]c1ccco1, 314
4-aminophenyl: Nc1ccc(CCCC=O)cc1, [CH2]c1ccc(N)cc1 + [CH2]CC=O, 321

**Proton affinity**

substituent: molecule, product, proton affinity (kJ/mol)
acetyl: CC(=O)COC(=O)c1cccc(N)c1, CC(=O)C[OH+]C(=O)c1cccc(N)c1, 816
vinyl: C=CCOC(=O)c1cccc(N)c1, C=CC[OH+]C(=O)c1cccc(N)c1, 788
acetoxy: CC(=O)OCOC(=O)c1cccc(N)c1, CC(=O)OC[OH+]C(=O)c1cccc(N)c1, 797
tert-butyl: CC(C)(C)COC(=O)c1cccc(N)c1, CC(C)(C)C[OH+]C(=O)c1cccc(N)c1, 794
isopropyl: CC(C)COC(=O)c1cccc(N)c1, CC(C)C[OH+]C(=O)c1cccc(N)c1, 793
methylthio: CSCOC(=O)c1cccc(N)c1, CSC[OH+]C(=O)c1cccc(N)c1, 793
methoxycarbonyl: COC(=O)COC(=O)c1cccc(N)c1, COC(=O)C[OH+]C(=O)c1cccc(N)c1, 810
benzyl: Nc1cccc(C(=O)OCCc2ccccc2)c1, Nc1cccc(C(=O)[OH+]CCc2ccccc2)c1, 809
mercapto: Nc1cccc(C(=O)OCS)c1, Nc1cccc(C(=O)[OH+]CS)c1, 776
hydroxymethyl: Nc1cccc(C(=O)OCCO)c1, Nc1cccc(C(=O)[OH+]CCO)c1, 800
cyclopropyl: Nc1cccc(C(=O)OCC2CC2)c1, Nc1cccc(C(=O)[OH+]CC2CC2)c1, 798
hydroxy: Nc1cccc(C(=O)OCO)c1, Nc1cccc(C(=O)[OH+]CO)c1, 776
ethyl: CCCOC(=O)c1cccc(N)c1, CCC[OH+]C(=O)c1cccc(N)c1, 790
methyl: CCOC(=O)c1cccc(N)c1, CC[OH+]C(=O)c1cccc(N)c1, 783
methoxy: COCOC(=O)c1cccc(N)c1, COC[OH+]C(=O)c1cccc(N)c1, 787
phenyl: Nc1cccc(C(=O)OCc2ccccc2)c1, Nc1cccc(C(=O)[OH+]Cc2ccccc2)c1, 798